## Computed enthalpies of homolysis (gas phase, 298.15 K, ±0.5 kcal/mol)

### N#CCOC1CNCC1F

bond	radicals formed	enthalpy of homolysis (kcal/mol)
C-O	[CH2]C#N + [O]C1CNCC1F	72.7
C-H	N#C[CH]OC1CNCC1F + [H]	86.1
C-O	N#CC[O] + FC1[CH]CNC1	87.8
C-H	N#CCOC1[CH]NCC1F + [H]	88.9
C-H	N#CCOC1CN[CH]C1F + [H]	89.1
N-H	N#CCOC1C[N]CC1F + [H]	93.9
C-H	N#CCO[C]1CNCC1F + [H]	96.4
C-H	N#CCOC1CNC[C]1F + [H]	100.4
C-F	N#CCOC1[CH]CNC1 + [F]	111.7
C-C	[C]#N + [CH2]OC1CNCC1F	112.9

### N#CCOc1c(O)ncc2[nH]nnc12

bond	radicals formed	enthalpy of homolysis (kcal/mol)
C-O	[CH2]C#N + [O]c1c(O)ncc2[nH]nnc12	44.3
O-H	N#CCOc1c([O])ncc2[nH]nnc12 + [H]	88.8
C-H	N#C[CH]Oc1c(O)ncc2[nH]nnc12 + [H]	89.3
N-H	N#CCOc1c(O)ncc2c1N=N[N]2 + [H]	93.9
C-O	N#CC[O] + Oc1[c]c2nn[nH]c2cn1	103.0
C-H	N#CCOc1c(O)n[c]c2[nH]nnc12 + [H]	108.9
C-O	N#CCOc1[c]ncc2[nH]nnc12 + [OH]	112.2
C-C	[C]#N + [CH2]Oc1c(O)ncc2[nH]nnc12	113.7

### N#CCSc1ccccc1

bond	radicals formed	enthalpy of homolysis (kcal/mol)
C-S	[CH2]C#N + [S]c1ccccc1	57.9
C-H	N#C[CH]Sc1ccccc1 + [H]	86.0
C-S	N#CC[S] + [c]1ccccc1	88.7
C-C	[C]#N + [CH2]Sc1ccccc1	110.5
C-H	N#CCSc1cc[c]cc1 + [H]	113.0
C-H	N#CCSc1c[c]ccc1 + [H]	113.0
C-H	N#CCSc1[c]cccc1 + [H]	113.4

### N#CCSc1cncc(C=CC(=O)C2CCCOC2)c1

bond	radicals formed	enthalpy of homolysis (kcal/mol)
C-S	[CH2]C#N + O=C(C=Cc1cncc([S])c1)C1CCCOC1	59.3
C-C	N#CCSc1cncc(C=C[C]=O)c1 + [CH]1CCCOC1	84.4
C-H	N#C[CH]Sc1cncc(C=CC(=O)C2CCCOC2)c1 + [H]	85.9
C-S	N#CC[S] + O=C(C=Cc1c[c]cnc1)C1CCCOC1	89.6
C-H	N#CCSc1cncc(C=CC(=O)[C]2CCCOC2)c1 + [H]	90.0
C-H	N#CCSc1cncc(C=CC(=O)C2CC[CH]OC2)c1 + [H]	96.3
C-H	N#CCSc1cncc(C=CC(=O)C2[CH]OCCC2)c1 + [H]	96.5
C-C	[CH]=Cc1cncc(SCC#N)c1 + O=[C]C1CCCOC1	97.5
C-H	N#CCSc1cncc(C=CC(=O)C2[CH]CCOC2)c1 + [H]	99.6
C-H	N#CCSc1cncc(C=CC(=O)C2C[CH]COC2)c1 + [H]	100.5
C-H	N#CCSc1cncc([C]=CC(=O)C2CCCOC2)c1 + [H]	101.4
C-H	N#CCSc1cn[c]c(C=CC(=O)C2CCCOC2)c1 + [H]	107.9
C-H	N#CCSc1[c]ncc(C=CC(=O)C2CCCOC2)c1 + [H]	108.4
C-H	N#CCSc1cncc(C=[C]C(=O)C2CCCOC2)c1 + [H]	109.0
C-C	[C]#N + [CH2]Sc1cncc(C=CC(=O)C2CCCOC2)c1	111.3
C-H	N#CCSc1[c]c(C=CC(=O)C2CCCOC2)cnc1 + [H]	111.6
C-C	N#CCSc1c[c]cnc1 + [CH]=CC(=O)C1CCCOC1	118.5

### N#CCSc1nnn[nH]1

bond	radicals formed	enthalpy of homolysis (kcal/mol)
C-S	[CH2]C#N + [S]c1nnn[nH]1	59.8
C-H	N#C[CH]Sc1nnn[nH]1 + [H]	88.2
C-S	N#CC[S] + [c]1nnn[nH]1	95.2
N-H	N#CCSC1=NN=N[N]1 + [H]	101.0
C-C	[C]#N + [CH2]Sc1nnn[nH]1	110.2

### N#CCc1ccc(NOC(F)(F)F)cn1

bond	radicals formed	enthalpy of homolysis (kcal/mol)
N-O	N#CCc1ccc([NH])cn1 + [O]C(F)(F)F	52.0
C-O	N#CCc1ccc(N[O])cn1 + F[C](F)F	69.1
N-H	N#CCc1ccc([N]OC(F)(F)F)cn1 + [H]	77.6
C-H	N#C[CH]c1ccc(NOC(F)(F)F)cn1 + [H]	83.7
C-N	N#CCc1cc[c]cn1 + [NH]OC(F)(F)F	88.8
C-C	[CH2]C#N + FC(F)(F)ONc1cc[c]nc1	93.0
C-H	N#CCc1ccc(NOC(F)(F)F)[c]n1 + [H]	107.0
C-C	[C]#N + [CH2]c1ccc(NOC(F)(F)F)cn1	108.4
C-H	N#CCc1c[c]c(NOC(F)(F)F)cn1 + [H]	113.6
C-H	N#CCc1[c]cc(NOC(F)(F)F)cn1 + [H]	114.4
C-F	N#CCc1ccc(NO[C](F)F)cn1 + [F]	128.1

### N#CCc1cccnn1

bond	radicals formed	enthalpy of homolysis (kcal/mol)
C-H	N#C[CH]c1cccnn1 + [H]	85.2
C-C	[CH2]C#N + [c]1cccnn1	93.1
C-C	[C]#N + [CH2]c1cccnn1	109.3
C-H	N#CCc1cc[c]nn1 + [H]	109.8
C-H	N#CCc1c[c]cnn1 + [H]	111.9
C-H	N#CCc1[c]ccnn1 + [H]	112.5

### N#CCc1ncc2c(ncn2Cc2cccc(CN)c2)n1

bond	radicals formed	enthalpy of homolysis (kcal/mol)
C-N	[CH2]c1cccc(Cn2cnc3nc(CC#N)ncc32)c1 + [NH2]	74.1
C-H	N#CCc1ncc2c(ncn2Cc2cccc([CH]N)c2)n1 + [H]	79.4
C-N	N#CCc1ncc2c(n1)N=C[N]2 + [CH2]c1cccc(CN)c1	79.7
C-H	N#C[CH]c1ncc2c(ncn2Cc2cccc(CN)c2)n1 + [H]	85.5
C-H	N#CCc1ncc2c(ncn2[CH]c2cccc(CN)c2)n1 + [H]	87.1
C-C	[CH2]C#N + NCc1cccc(Cn2cnc3n[c]ncc32)c1	94.3
C-C	N#CCc1ncc2c(ncn2Cc2c[c]ccc2)n1 + [CH2]N	96.6
C-C	[CH2]n1cnc2nc(CC#N)ncc21 + NCc1c[c]ccc1	99.1
N-H	N#CCc1ncc2c(ncn2Cc2cccc(C[NH])c2)n1 + [H]	101.7
C-H	N#CCc1n[c]c2c(ncn2Cc2cccc(CN)c2)n1 + [H]	106.3
C-C	[C]#N + [CH2]c1ncc2c(ncn2Cc2cccc(CN)c2)n1	110.1
C-H	N#CCc1ncc2c(ncn2Cc2[c]c(CN)ccc2)n1 + [H]	112.6
C-H	N#CCc1ncc2c(ncn2Cc2c[c]cc(CN)c2)n1 + [H]	113.0
C-H	N#CCc1ncc2c(ncn2Cc2cc[c]c(CN)c2)n1 + [H]	113.2
C-H	N#CCc1ncc2c(ncn2Cc2[c]ccc(CN)c2)n1 + [H]	113.2
C-H	N#CCc1ncc2c(n[c]n2Cc2cccc(CN)c2)n1 + [H]	116.2